Calculated reaction thermochemistry (isolated molecules, 298.15 K, ±0.02 to 0.05 eV):

| reaction | type | ΔH (eV) |
| --- | --- | --- |
| CS(=O)c1ccc(C(F)(F)F)[nH]1 + water, O ⇌ CSc1ccc(C(F)(F)F)[nH]1 + hydrogen peroxide, OO | reverse of the oxidation of the sulfur atom with hydrogen peroxide | 2.223 |
| C=Cc1c[nH]c2cc(C(C)CCl)ccc12 + hydrogen chloride, Cl ⇌ C=Cc1c[nH]c2cc(C(C)C)ccc12 + chlorine, ClCl | reverse of the chlorination of a saturated carbon | 1.262 |
| Nc1ccnc(Cl)c1O + hydrogen chloride, Cl ⇌ Nc1ccncc1O + chlorine, ClCl | reverse of the chlorination of the aromatic ring | 1.446 |
| O=[N+]([O-])c1cnc2c(c1Nc1ccnc3ccccc13)CCC2 + water, O ⇌ c1ccc2c(Nc3ccnc4c3CCC4)ccnc2c1 + nitric acid, O[N+](=O)[O-] | reverse of the nitration of the aromatic ring with nitric acid | 1.306 |
| O=C(NCO)c1cccc(CO)c1 ⇌ O=Cc1cccc(C(=O)NCO)c1 + hydrogen, [H][H] | reverse of the hydrogenation of the C=O bond | 0.613 |
| CC(C)CCC(O)c1cccc(S)c1 ⇌ CC(C)CC=Cc1cccc(S)c1 + water, O | reverse of the addition of water to the C=C bond | 0.303 |
| NN1CCOC(=O)C1 + hydrogen, [H][H] ⇌ NN1CCOC(O)C1 | reverse of the loss of hydrogen from the alcohol | -0.396 |
| ethane, CC + O=CC=NOC(=O)CC=O ⇌ CC(=O)C=NOC(=O)CC=O + methane, C | reverse of the exchange of groups with methane | -0.470 |
| CC(=O)Oc1cccc(C(O)CCO)c1 ⇌ CC(=O)Oc1cccc(C(=O)CCO)c1 + hydrogen, [H][H] | reverse of the hydrogenation of the C=O bond | 0.523 |
| CN(C)C1CC(Cl)O1 + hydrogen chloride, Cl ⇌ CN(C)C1CCO1 + chlorine, ClCl | reverse of the chlorination of a saturated carbon | 1.522 |
| CCCC(O)C(=O)OCNC(C)=O ⇌ CC(=O)NCOC(=O)C(O)C1CC1 + hydrogen, [H][H] | reverse of the opening of the three-membered ring with hydrogen | 1.513 |
| CC(Br)C(=O)O + formic acid, O=CO ⇌ O=C(O)C(Br)C(=O)O + methane, C | reverse of the exchange of groups with methane | -0.037 |